Conformers of CC[C@@H]1[C@@H](/C(F)=N\O)[C@@H](S(N)(=O)=O)CC(O)(O)[C@H](NO)[C@H]1[N+](=O)[O-] (calculated, isolated molecules, atoms numbered as in the SMILES, hydrogens last, ±0.1 kcal/mol):

| conformer | shape | energy above the lowest (kcal/mol) |
| --- | --- | --- |
| 1 | C1-C2-C3-C4 65°; C3-C4-C5-F6 51°; C5-N7-O8-H32 169°; C4-C9-S10-N11 69°; C9-S10-N11-H34 131°; hydrogen bond N11-H···O8 2.20 Å; hydrogen bond N19-H···O23 2.28 Å; hydrogen bond O20-H···O16 2.13 Å | 0.00 |
| 2 | C1-C2-C3-C4 -70°; C3-C4-C5-F6 51°; C5-N7-O8-H32 169°; C4-C9-S10-N11 69°; C9-S10-N11-H34 131°; hydrogen bond N11-H···O8 2.20 Å; hydrogen bond N19-H···O24 2.30 Å; hydrogen bond O20-H···O16 2.12 Å | 0.48 |
| 3 | C1-C2-C3-C4 -58°; C3-C4-C5-F6 52°; C5-N7-O8-H32 179°; C4-C9-S10-N11 -52°; C9-S10-N11-H34 99°; hydrogen bond N11-H···O8 2.22 Å; hydrogen bond N19-H···O23 2.28 Å; hydrogen bond O20-H···O16 2.11 Å | 1.44 |
| 4 | C1-C2-C3-C4 -72°; C3-C4-C5-F6 49°; C5-N7-O8-H32 170°; C4-C9-S10-N11 67°; C9-S10-N11-H34 70°; hydrogen bond N11-H···O8 2.04 Å; hydrogen bond O17-H···O20 1.82 Å | 1.90 |
| 5 | C1-C2-C3-C4 68°; C3-C4-C5-F6 -131°; C5-N7-O8-H32 -179°; C4-C9-S10-N11 73°; C9-S10-N11-H34 124°; hydrogen bond O20-H···O16 2.12 Å | 2.45 |